## Geometry of C[Si](C)(C)[C@@H]1O[C@@H](NC(=O)N[C@@H]2CCCSC2)O[C@@H]1C(F)(F)F, C13H23F3N2O3SSi, calculated (isolated molecules, Å, at the energy minimum)

Rotational constants (GHz): 0.328, 0.127, 0.118

46
C13H23F3N2O3SSi
O 0.8154 -1.6893 1.0971
F 3.7652 -1.4289 1.3892
F 4.5429 -0.3775 -0.3191
C 1.0553 -0.2752 1.0184
C -1.2407 0.8554 -3.0315
H -0.7817 1.4895 -2.2635
H -3.0348 2.7701 -2.0698
C 2.2270 -0.2096 0.0491
H -2.2311 -1.0583 -3.1062
H -2.7282 1.0487 -4.5754
H 0.1859 -3.9291 -0.5905
Si 0.9952 0.4543 2.7808
H -0.4491 0.5644 -3.7254
N 0.3676 -2.9785 -0.8685
H 1.9547 -0.0998 4.9635
H 0.5433 2.7432 1.9492
H 3.2354 -0.0530 3.7508
C -1.7919 -0.3942 -2.3580
S -4.3003 0.7357 -2.0963
H -4.1769 2.6804 -3.4099
H -3.2327 -0.9693 -0.8674
H 1.1115 2.7714 3.6127
N -0.6873 -1.0751 -1.6990
C 2.2075 -0.3591 3.9339
H -1.8356 2.5279 -4.2370
H 2.0470 -3.0767 0.2681
O 1.9916 -1.3106 -0.8091
H 0.2127 0.1847 0.4831
H 2.2642 2.5412 2.3005
H 2.1514 -1.4439 3.8396
H 2.2247 0.7024 -0.5467
F 3.8952 0.7291 1.4108
C -2.8716 -0.0557 -1.3356
C -2.3042 1.6566 -3.7742
H -1.4806 0.5681 2.6871
H -0.9354 -0.9828 3.3245
H -0.9116 0.4531 4.3523
C -0.8054 -2.3852 -1.3487
H -2.4551 0.5949 -0.5616
C -3.4253 2.1199 -2.8562
O -1.8317 -3.0266 -1.4620
C 1.3325 -2.3213 -0.0587
C 3.6217 -0.3332 0.6416
H 0.2497 -0.7447 -1.8603
C -0.7453 0.0906 3.3368
C 1.2589 2.2962 2.6414